**Ladder of single atoms of Al, Cl and H, AlH7Cl8, computed**

Start (Å):
H 0.06 1.42 -0.08
Cl 0.00 2.85 -0.03
Cl 0.04 4.36 0.01
Cl -0.04 5.81 -0.00
Al -0.07 7.19 -0.03
H -0.00 8.59 -0.01
Cl 3.00 -0.12 0.04
Cl 3.13 1.46 -0.01
H 3.09 2.90 -0.04
H 3.08 4.43 0.01
Cl 2.97 5.82 0.01
Cl 3.11 7.25 0.03
H 3.01 8.60 0.02
H 1.45 1.64 -0.01
Cl 1.51 4.58 -0.05
H 1.48 7.41 -0.00

Relaxed: AlH3Cl2, 4 HCl and Cl2 (chlorine)
Energy released: 8681 kJ/mol, ±2%

Heated to 2200 K, 1.5 ps at each temperature: AlH2Cl, 5 HCl (hydrogen chloride) and Cl2 (chlorine)


**Ladder of single atoms of F and Li, Li8F8**

Start (Å):
Li -0.03 1.82 -0.03
F -0.11 3.54 -0.06
Li 0.04 5.22 -0.02
F -0.08 6.96 0.02
Li -0.01 8.75 0.11
F -0.01 10.51 -0.03
Li 3.67 0.04 -0.06
F 3.68 1.69 -0.00
Li 3.78 3.44 0.01
F 3.68 5.31 -0.10
Li 3.68 7.00 -0.11
F 3.72 8.76 -0.00
Li 3.62 10.47 -0.06
F 1.90 1.96 0.01
Li 1.83 5.51 -0.00
F 1.83 8.94 0.03

Relaxed: Li8F8
Energy released: 324 kcal/mol, ±2%